Bonds broken and formed, calculated (isolated molecules, 298.15 K, bond dissociation enthalpies in kJ/mol, machine-learned potential, ±3 kJ/mol)

O=C(CCl)OC(=O)CCCl + hydrogen fluoride (F) -> FCCCl + O=COC(=O)CCl; broken C-C in O=C(CCl)OC(=O)CCCl 379, F-H in hydrogen fluoride (F) 570; formed C-F in FCCCl 465, C-H in O=COC(=O)CCl 411; ΔH 949 - 876 = 73 kJ/mol

O=C(CCl)OC(=O)Cc1ccc([N+](=O)[O-])cc1 + hydrogen sulfide (S) -> O=C(CS)OC(=O)Cc1ccc([N+](=O)[O-])cc1 + hydrogen chloride (Cl); broken C-Cl in O=C(CCl)OC(=O)Cc1ccc([N+](=O)[O-])cc1 320, S-H in hydrogen sulfide (S) 380; formed C-S in O=C(CS)OC(=O)Cc1ccc([N+](=O)[O-])cc1 292, Cl-H in hydrogen chloride (Cl) 431; ΔH 700 - 723 = -23 kJ/mol

O=C(COC(F)(F)F)OC(=O)CC(F)F + hydrogen ([H][H]) -> FCF + CC(=O)OC(=O)COC(F)(F)F; broken C-C in O=C(COC(F)(F)F)OC(=O)CC(F)F 374, H-H in hydrogen ([H][H]) 435; formed C-H in FCF 425, C-H in CC(=O)OC(=O)COC(F)(F)F 413; ΔH 809 - 838 = -29 kJ/mol